# Calculated electron affinities of radicals (gas phase, 298.15 K, ±2 kJ/mol)

| radical | anion | electron affinity (kJ/mol) |
| --- | --- | --- |
| O=C(O)[CH]N(CCO)C(=O)O | O=C(O)[CH-]N(CCO)C(=O)O | 249 |
| [O]C(=O)CN(CCO)C(=O)O | O=C([O-])CN(CCO)C(=O)O | 410 |
| [O]C(=O)N(CCO)CC(=O)O | O=C(O)CN(CCO)C(=O)[O-] | 434 |